Bond dissociation enthalpies of C#CCNCC=O, calculated (gas phase, 298.15 K, ±0.019 eV)

bond: radicals formed; bond dissociation enthalpy (eV)
C-C: [C]#C + [CH2]NCC=O; 5.044
C-N: C#C[CH2] + [NH]CC=O; 3.078
C-N: C#CC[NH] + [CH2]C=O; 3.343
C-C: C#CCN[CH2] + [CH]=O (formyl radical); 3.342
C-H: [C]#CCNCC=O + [H] (hydrogen atom); 5.748
C-H: C#C[CH]NCC=O + [H] (hydrogen atom); 3.495
N-H: C#CC[N]CC=O + [H] (hydrogen atom); 4.227
C-H: C#CCN[CH]C=O + [H] (hydrogen atom); 3.290
C-H: C#CCNC[C]=O + [H] (hydrogen atom); 3.879